**Bond lengths and angles of O/C=C/CCl (computed, gas phase, atoms numbered as in the SMILES, hydrogens last)**

{"bond": "O1-C2", "length_angstrom": 1.355}
{"bond": "C2=C3", "length_angstrom": 1.333}
{"bond": "C3-C4", "length_angstrom": 1.481}
{"bond": "C4-Cl5", "length_angstrom": 1.804}

{"angle": "O1-C2-C3", "value_degrees": 126.4}
{"angle": "C2-C3-C4", "value_degrees": 121.3}
{"angle": "C3-C4-Cl5", "value_degrees": 111.6}